Geometry (computed, gas phase, Å, at the energy minimum)

25
C8H14N2O
N 2.0452 -1.0059 4.4231
C 0.2443 -0.8904 -2.8039
H 0.8331 1.4062 2.1917
C -0.3312 -2.2530 -2.4501
H 0.0257 -3.0249 -3.1301
H -0.0412 -0.6165 -3.8216
H 1.3347 -0.9281 -2.7755
H 0.1225 1.1772 -2.1928
C -0.1317 0.7043 0.4186
H -1.9783 1.9920 1.9784
H -0.0477 -2.5334 -1.4368
H -0.5243 0.3472 2.4878
C 0.3348 0.5041 1.8335
H -0.6026 3.0877 1.6951
H -1.4209 -2.2373 -2.5017
N 0.2629 -0.0580 -0.5091
O -0.9891 1.7288 0.1611
H -2.1016 3.2828 0.7721
C 1.2837 -0.6854 1.9379
C -1.4326 2.5605 1.2271
H 0.7949 -1.5900 1.5840
H -1.3233 0.2441 -1.8564
C -0.2298 0.1982 -1.8577
H 2.1538 -0.5321 1.3039
C 1.7188 -0.8781 3.3213
SMILES: CCC/N=C(/CCC#N)OC

25
C8H14N2O
C 2.4543 -0.8438 1.2298
H -2.9687 -0.5550 -1.2874
H -0.1937 -1.7042 -0.6987
H 1.5856 -0.7517 1.8814
H -1.6115 -1.8567 0.3374
N -0.9120 0.3418 -3.4962
C 1.3403 0.5073 -0.5964
C -1.8308 1.7460 1.6224
H 2.3527 -1.7696 0.6607
H 3.3370 -0.9372 1.8603
H -2.7739 1.8760 2.1424
C -1.4313 -0.2730 -2.6662
H -0.9980 1.7725 2.3212
C -2.0526 -1.0556 -1.5970
C -1.1161 -1.2196 -0.3931
H 2.6857 1.2699 0.8775
C 2.5629 0.3540 0.2981
H -2.3232 -2.0303 -2.0000
H 1.5005 1.3229 -1.3014
C -0.8340 0.1047 0.2641
H 3.4434 0.2516 -0.3385
O -1.9172 0.4690 0.9938
H -1.6857 2.5273 0.8798
H 1.2074 -0.4011 -1.1928
N 0.1790 0.8548 0.1989
SMILES: CCC/N=C(\CCC#N)OC